Calculated positions (bohr), a relaxed molecule. Atoms in the order of the SMILES, hydrogens last

## CO[C@@H]1NC(=O)[C@@H]1c1ccc(Cl)cc1

| atom | x (bohr) | y (bohr) | z (bohr) |
| --- | --- | --- | --- |
| C1 | -0.604 | -4.106 | 2.436 |
| O2 | -0.215 | -4.042 | -0.213 |
| C3 | -2.234 | -2.924 | -1.474 |
| N4 | -1.907 | -3.064 | -4.168 |
| C5 | -1.740 | -0.510 | -4.572 |
| O6 | -1.417 | 0.738 | -6.435 |
| C7 | -2.188 | 0.039 | -1.739 |
| C8 | -0.205 | 1.473 | -0.337 |
| C9 | -0.890 | 3.252 | 1.478 |
| C10 | 0.927 | 4.560 | 2.853 |
| C11 | 3.460 | 4.076 | 2.388 |
| Cl12 | 5.743 | 5.689 | 4.090 |
| C13 | 4.197 | 2.330 | 0.571 |
| C14 | 2.359 | 1.041 | -0.786 |
| H15 | -2.317 | -5.165 | 2.899 |
| H16 | 1.022 | -5.049 | 3.253 |
| H17 | -0.749 | -2.201 | 3.217 |
| H18 | -4.020 | -3.699 | -0.777 |
| H19 | -1.804 | -4.552 | -5.349 |
| H20 | -4.049 | 0.871 | -1.446 |
| H21 | -2.870 | 3.626 | 1.830 |
| H22 | 0.393 | 5.939 | 4.258 |
| H23 | 6.179 | 2.000 | 0.224 |
| H24 | 2.928 | -0.317 | -2.201 |

Double bond: C5=O6
Aromatic bonds: C8:C9, C8:C14, C9:C10, C10:C11, C11:C13, C13:C14